Computed reaction energies (isolated molecules, 298.15 K, ±0.04 eV)

reaction,type,heat of reaction (eV),ΔG (eV)
CN1CSCC(CO)(C(C)(C)C)C1 = CN1CSCC(C=O)(C(C)(C)C)C1 + [H][H],loss of hydrogen from the alcohol,0.706,0.303
CN1CSCC(CO)(C(C)(C)C)C1 + OO = CN1CS(=O)CC(CO)(C(C)(C)C)C1 + O,oxidation of the sulfur atom with hydrogen peroxide,-2.332,-2.255
CN1CSCC(CO)(C(C)(C)C)C1 + ClCl = CN1CSCC(CO)(C(C)(C)C)C1Cl + Cl,chlorination of a saturated carbon,-1.360,-1.312
CNC#CCP(C)NCS(=O)(=O)c1snnc1OCc1nnon1 + ClCl = CNC#CCP(CCl)NCS(=O)(=O)c1snnc1OCc1nnon1 + Cl,chlorination of a saturated carbon,-0.971,-0.981
CNC#CCP(C)NCS(=O)(=O)c1snnc1OCc1nnon1 + [H][H] = CNC=CCP(C)NCS(=O)(=O)c1snnc1OCc1nnon1,hydrogenation of the C#C bond to C=C,-1.839,-1.450
CNC#CCP(C)NCS(=O)(=O)c1snnc1OCc1nnon1 + C = CNC#CCP(C)NCS(=O)(=O)c1snnc1OC + Cc1nnon1,exchange of groups with methane,0.139,-0.068